Bonds broken and formed, computed (isolated molecules, 298.15 K, bond dissociation enthalpies in kJ/mol, from a machine-learned potential, ±2 kJ/mol):

C=CNC(C=C)CF + Br → C=CNC(Br)C=C + CF
Broken: C-C in C=CNC(C=C)CF 293.4, Br-H in Br 364.7
Formed: C-Br in C=CNC(Br)C=C 218.0, C-H in CF 422.7
ΔH = 658.1 - 640.7 = 17.4 kJ/mol